## Computed conformers (isolated molecules, atoms numbered as in the SMILES, hydrogens last, machine-learned potential, ±0.4 kJ/mol)

### O/N=C/[C@@H]1C[N@@]1C[C@H](Cc1cc[nH]n1)OCOC1CCCC1

conformer  shape                                                                                         ΔE (kJ/mol)
1          H23-O1-N2-C3 179°; N2-C3-C4-C5 -150°; C5-N6-C7-C8 165°; N6-C7-C8-C9 -67°; C7-C8-C9-C10 174°   0.00
2          H23-O1-N2-C3 180°; N2-C3-C4-C5 -149°; C5-N6-C7-C8 154°; N6-C7-C8-C9 -164°; C7-C8-C9-C10 67°   5.20
3          H23-O1-N2-C3 180°; N2-C3-C4-C5 -147°; C5-N6-C7-C8 -91°; N6-C7-C8-C9 -168°; C7-C8-C9-C10 -65°  17.35
4          H23-O1-N2-C3 -172°; N2-C3-C4-C5 -128°; C5-N6-C7-C8 180°; N6-C7-C8-C9 -91°; C7-C8-C9-C10 67°   18.15
5          H23-O1-N2-C3 179°; N2-C3-C4-C5 -145°; C5-N6-C7-C8 152°; N6-C7-C8-C9 -175°; C7-C8-C9-C10 175°  24.49

### O/N=C/[C@@H]1C[N@]1C[C@@H](Cc1cc[nH]n1)OCOC1CCCC1

conformer  shape                                                                                          ΔE (kJ/mol)
1          H23-O1-N2-C3 176°; N2-C3-C4-C5 -24°; C5-N6-C7-C8 -161°; N6-C7-C8-C9 170°; C7-C8-C9-C10 -64°    0.00
2          H23-O1-N2-C3 -179°; N2-C3-C4-C5 -152°; C5-N6-C7-C8 -152°; N6-C7-C8-C9 170°; C7-C8-C9-C10 -65°  2.99
3          H23-O1-N2-C3 179°; N2-C3-C4-C5 0°; C5-N6-C7-C8 177°; N6-C7-C8-C9 71°; C7-C8-C9-C10 61°         8.12
4          H23-O1-N2-C3 -180°; N2-C3-C4-C5 -153°; C5-N6-C7-C8 -151°; N6-C7-C8-C9 165°; C7-C8-C9-C10 54°   8.35
5          H23-O1-N2-C3 -179°; N2-C3-C4-C5 -159°; C5-N6-C7-C8 109°; N6-C7-C8-C9 62°; C7-C8-C9-C10 42°     17.21

### O/N=C/[C@@H]1C[N@]1C[C@H](Cc1cc[nH]n1)OCOC1CCCC1

conformer  shape                                                                                          ΔE (kJ/mol)
1          H23-O1-N2-C3 180°; N2-C3-C4-C5 -154°; C5-N6-C7-C8 95°; N6-C7-C8-C9 54°; C7-C8-C9-C10 175°      0.00
2          H23-O1-N2-C3 180°; N2-C3-C4-C5 -160°; C5-N6-C7-C8 107°; N6-C7-C8-C9 -63°; C7-C8-C9-C10 175°    3.03
3          H23-O1-N2-C3 -178°; N2-C3-C4-C5 -5°; C5-N6-C7-C8 -147°; N6-C7-C8-C9 -45°; C7-C8-C9-C10 82°     4.60
4          H23-O1-N2-C3 -179°; N2-C3-C4-C5 -157°; C5-N6-C7-C8 -153°; N6-C7-C8-C9 -78°; C7-C8-C9-C10 -67°  4.66
5          H23-O1-N2-C3 -179°; N2-C3-C4-C5 -155°; C5-N6-C7-C8 109°; N6-C7-C8-C9 -64°; C7-C8-C9-C10 -58°   13.02